## Molecules heated until they break, 1.5 ps at each temperature, computed

SMILES	first breaks at (K)	bonds broken	pieces
C1CC1C12CC(CC34CC(C5CC5)(C3)C4)(C1)C2	4000	10 C–C and 3 C–H	C8H10, C6H8, C3H5 and H
O=C(O[SiH2]S)Pc1cc2ccc3c(PC(=O)O[SiH2]S)cc(PC(=O)O[SiH2]S)c4ccc(c1PC(=O)O[SiH2]S)c2c34	2500	C–P	C19H19O6P4S3Si3 and CH3O2SSi
B[SiH2]C#CP1(N=NC=C)=NP(OOOS)(C(=O)O)=NP(OOOOC(=O)C(=O)O)([SiH2]NNSSc2ccccc2)=N1	1000	C–C and 3 O–O	C11H17BN7O5P3S2Si2, CHO2, HSO, CO2 and O2
CC(=O)OC(=O)c1ccc2c(c1)C1c3ccccc3C2(C(=O)OC(C)=O)c2cc(C(=O)OC(C)=O)ccc21	4000	2 C–C and C–O	C26H17O6, CH3, CO2 (carbon dioxide) and CO

---

SMILES                                                                      first breaks at (K)  bonds broken      pieces
CC(C)(NNOOO)C12C3(P)C4C5(BC(=O)O)C3C1([N+](=O)[O-])C5(S)C42c1ccc(OC#CF)cc1  1000                 O–O               C20H19BFN3O6PS and HO2
O=C(NC#CC(F)(F)F)c1ccc2ccc3c(NO)ccc4ccc1c2c43                               3200                 N–O               C20H10F3N2O and HO
CC(C)(SNNC1CC(NNSC(C)(C)C2CCCCC2)C1NNSC(C)(C)C1CCCCC1)C1CCCCC1              2500                 C–C, N–N and N–S  C13H27N5S, C9H18NS and C9H17S
SC12CC(CNC34CC5CC(CC(C5)C3)C4)(C1)C2                                        4000                 5 C–C and C–N     C10H15, C5H7S and CH3N

---

SMILES                                                                                                                                first breaks at (K)  bonds broken                    pieces
FC12CC(c3cc(C45CC(F)(C4)C5)c(C45CC(F)(C4)C5)c(C45CC(F)(C4)C5)c3C34CC(F)(C3)C4)(C1)C2                                                  3200                 2 C~C and 9 C–C                 C26H25F4 and C5H6F
O=C(NONC1CCCCC1)C1CC(O/N=N/NC23CC4CC(CC(C4)C2)C3)CC(OC(F)(F)C(=O)Oc2ccccc2)C1                                                         2500                 3 C–C, C–H, N–H, N–N and 2 N–O  C15H16F2NO5, C10H16N, C6H11NO and N2
O=C(F)C(F)(F)C#C[PH]1=N[PH](C#CC(F)(F)C(=O)F)=N[PH](C#CC(F)(F)C(=O)F)=N1                                                              3200                 C–C                             C11H3F8N3O2P3 and CFO
O=C(NS)C1C(c2ccc(Br)cc2)C(N[SiH3])C1c1ccc(POOBr)cc1                                                                                   1800                 Br–O                            C17H19BrN2O3PSSi and Br
O=CCc1ccc(NS(=O)(=O)Nc2ccc(CC=O)cc2)cc1                                                                                               4000                 C–H and 2 N–S                   C8H8NO, C8H7NO, SO2 (sulfur dioxide) and H
FC(F)(F)OC12CC([PH]3=NP(C45CC(OC(F)(F)F)(C4)C5)(C45CC(OC(F)(F)F)(C4)C5)=NP(C45CC(OC(F)(F)F)(C4)C5)(C45CC(OC(F)(F)F)(C4)C5)=N3)(C1)C2  3200                 5 C–C, C–F and C–O              C29H31F13N3O4P3 and CF2O
CC=C[Si](Cl)(SSPBr)C(C)(C)C(=O)O/C=C/C(F)(F)F                                                                                         4000                 2 C–C, C–O, C–Si, P–S and S–Si  C3H6S2, C3H5ClSi, C2H2, CF3, PHBr and CO2 (carbon dioxide)
[N-]=[N+]=NPC1CCC1PN=[N+]=[N-]                                                                                                        2500                 2 N=N and 2 P–H                 C4H7N2P2, 2 N2 (nitrogen) and H
CC(C)(SC(O)(F)F)S(=O)(=O)C(C)(C)SC(O)(F)F                                                                                             1800                 2 C–S and O–H                   C4H8F2O3S2, C3H6S and CF2O
c1ccc2c(c1)C1(C3CCCCC3)c3ccc(C4CCCCC4)cc3C2(C2CCCCC2)c2ccc(C3CCCCC3)cc21                                                              3200                 3 C–C                           C40H46 and 2 C2H4 (ethylene)
COC(=O)NC(=O)OC                                                                                                                       none up to 4000      none                            C4H7NO4
ONNSSC=CP1(C=CSSNNO)=NP(C=CSSNNO)(C=CSSNNO)=NP(C=CSSNNO)(C=CSSNNO)=N1                                                                 2500                 N–N, N–O, N–S and S–S           C12H22N10O3P3S11, H3N2O, H2N2S, H2NO and HO
OC=Cc1cc2ccc3ccc(C=CO)c4ccc(c1)c2c34                                                                                                  none up to 4000      none                            C20H14O2
Oc1ccc(C23CC4CC(PS)(CC(SSC#CP)(C4)C2)C3)cc1                                                                                           2500                 S–S                             C16H20OPS2 and C2H2PS
O=C([N+](=O)[O-])[SiH](C(=O)[N+](=O)[O-])C(=O)[N+](=O)[O-]                                                                            1000                 2 C–N and C–Si                  C2HN3O8Si and CO (carbon monoxide)
BNC(=O)C(=O)C1CC(C(=O)NNS)C1c1ccc(C(C)(C)C23CC(C(C)(C)C)(C2)C3)cc1                                                                    3200                 C–C, C–N and N–S                C24H33BNO2, H2N2, CO (carbon monoxide) and HS
FC(F)(SCl)c1cccc2c(C3CCCCC3)cccc12                                                                                                    none up to 4000      none                            C17H17ClF2S
NC#CCc1sc(CC#CN)c(CC#CN)c1CC#CN                                                                                                       4000                 C–C                             C13H12N3S and C3H4N
C=CC#CN=N[SiH]1O[SiH](N=NC#CC=C)O[Si](N=NC#CC=C)(N=NC#CC=C)O1                                                                         3200                 C–H, 2 C–N and 2 N–Si           C8H8N4O3Si3, 2 C4H3 and 2 N2
c1ccc(NN[SiH]2O[SiH](NNc3ccccc3)O[SiH](NNc3ccccc3)O2)cc1                                                                              3200                 C–N                             C12H19N6O3Si3 and C6H5

---

SMILES,first breaks at (K),bonds broken,pieces
O=COOC12CC3(OOC=O)CC(OOC=O)(C1)CC(OOC=O)(C2)C3,2500,"C–C, C–H and O–O","C13H15O10, CO2 and H"
O=C(NC(=O)[SiH2]C(=O)NC(=O)O/C=C/C1CCCCC1)O/C=C/C1CCCCC1,3200,"C–H, 2 C–N, C–O and 2 C–Si","C9H16NO2Si, C8H13O, CHNO and 2 CO (carbon monoxide)"
C(SSC12CC3CC(CC(C3)C1)C2)SSC12CC3CC(CC(C3)C1)C2,2500,"C–C, C–S and S–S","C10H15S2, C10H15S and CH2S"
O=C(C[SiH3])C1CC12CC2C(=O)C[SiH3],4000,6 C–C,"C4H5, 2 CH5Si, C2HO and CO (carbon monoxide)"